# Calculated deprotonation enthalpy by substituent (isolated molecules, 298.15 K, ±2 kJ/mol)

substituent: molecule, product, deprotonation enthalpy (kJ/mol)
trifluoromethoxy: O=C(COC(F)(F)F)C(=O)C[N+](=O)[O-], O=C([CH-][N+](=O)[O-])C(=O)COC(F)(F)F, 1323.2
acetyl: CC(=O)CC(=O)C(=O)C[N+](=O)[O-], CC(=O)CC(=O)C(=O)[CH-][N+](=O)[O-], 1329.4
4-chlorophenyl: O=C(Cc1ccc(Cl)cc1)C(=O)C[N+](=O)[O-], O=C([CH-][N+](=O)[O-])C(=O)Cc1ccc(Cl)cc1, 1332.5
dimethylphosphino: CP(C)CC(=O)C(=O)C[N+](=O)[O-], CP(C)CC(=O)C(=O)[CH-][N+](=O)[O-], 1350.2
cyclobutyl: O=C(CC1CCC1)C(=O)C[N+](=O)[O-], O=C([CH-][N+](=O)[O-])C(=O)CC1CCC1, 1351.5
H: CC(=O)C(=O)C[N+](=O)[O-], CC(=O)C(=O)[CH-][N+](=O)[O-], 1356.5

cyano: C=CC(C#N)OC(C)=O, C=CC(C#N)OC([CH2-])=O, 1496.5
formyl: C=CC(C=O)OC(C)=O, C=CC(C=O)OC([CH2-])=O, 1505.1
2-hydroxyethyl: C=CC(CCO)OC(C)=O, C=CC(CCO)OC([CH2-])=O, 1509.0
acetoxy: C=CC(OC(C)=O)OC(C)=O, C=CC(OC([CH2-])=O)OC(C)=O, 1511.9
2-oxopropyl: C=CC(CC(C)=O)OC(C)=O, C=CC(CC(C)=O)OC([CH2-])=O, 1514.1
4-pyridyl: C=CC(OC(C)=O)c1ccncc1, C=CC(OC([CH2-])=O)c1ccncc1, 1516.8
dimethylphosphino: C=CC(OC(C)=O)P(C)C, C=CC(OC([CH2-])=O)P(C)C, 1523.4
ethynyl: C#CC(C=C)OC(C)=O, C#CC(C=C)OC([CH2-])=O, 1529.7
phenyl: C=CC(OC(C)=O)c1ccccc1, C=CC(OC([CH2-])=O)c1ccccc1, 1535.8
trimethylsilyl: C=CC(OC(C)=O)[Si](C)(C)C, C=CC(OC([CH2-])=O)[Si](C)(C)C, 1536.5
propynyl: C=CC(C#CC)OC(C)=O, C=CC(C#CC)OC([CH2-])=O, 1539.6
vinyl: C=CC(C=C)OC(C)=O, C=CC(C=C)OC([CH2-])=O, 1540.0